Computed positions (Å) and forces (eV/Å, ±0.009), a distorted molecule. Atoms in the order of the SMILES, hydrogens last

FC[C@H](c1ccccc1)c1ccncc1

Energy above the relaxed shape: 0.494 eV

atom x y z Fx Fy Fz
F1 -0.739 1.581 2.900 0.123 -0.434 -0.405
C2 -1.194 0.944 1.730 -1.777 1.091 0.775
C3 -0.155 0.953 0.660 0.989 0.113 0.201
C4 -0.759 0.530 -0.623 -1.538 -2.088 -1.920
C5 -1.026 -0.882 -0.896 0.923 1.733 1.482
C6 -1.667 -1.299 -2.022 -0.274 1.594 -1.121
C7 -2.095 -0.334 -2.981 0.701 0.105 0.780
C8 -1.852 1.018 -2.781 0.513 -0.572 1.768
C9 -1.212 1.434 -1.583 0.079 -0.523 0.051
C10 1.057 0.120 0.988 2.074 -1.233 0.489
C11 1.214 -0.633 2.198 -0.670 1.779 -2.294
C12 2.351 -1.384 2.384 -1.085 -0.742 1.886
N13 3.315 -1.487 1.542 1.971 -0.034 -2.144
C14 3.230 -0.795 0.381 -0.174 0.617 0.156
C15 2.168 0.041 0.055 -1.677 -0.631 1.930
H16 -1.535 -0.065 2.004 0.201 0.241 -0.123
H17 -2.094 1.556 1.426 0.922 -0.807 0.058
H18 0.197 1.975 0.536 -0.051 0.239 0.076
H19 -0.685 -1.607 -0.160 -0.016 0.053 -0.146
H20 -1.784 -2.335 -2.202 -0.291 -0.807 -0.184
H21 -2.559 -0.623 -3.888 -0.415 -0.444 -0.601
H22 -2.168 1.781 -3.447 -0.252 0.262 -0.669
H23 -1.064 2.480 -1.381 0.034 0.352 -0.137
H24 0.470 -0.561 2.945 -0.532 -0.107 0.658
H25 2.435 -1.985 3.302 0.041 0.347 -0.351
H26 4.072 -0.837 -0.305 -0.045 -0.293 0.218
H27 2.086 0.564 -0.873 0.227 0.189 -0.435